# Conformers (computed, isolated molecules, atoms numbered as in the SMILES, hydrogens last, ±0.1 kcal/mol)

## SCOCOCCl

conformer	shape	energy above the lowest (kcal/mol)
1	H8-S1-C2-O3 -68°; S1-C2-O3-C4 -70°; C2-O3-C4-O5 -69°; O3-C4-O5-C6 -66°; C4-O5-C6-Cl7 -73°	0.00
2	H8-S1-C2-O3 92°; S1-C2-O3-C4 -65°; C2-O3-C4-O5 -63°; O3-C4-O5-C6 -66°; C4-O5-C6-Cl7 -73°	0.55
3	H8-S1-C2-O3 -69°; S1-C2-O3-C4 -70°; C2-O3-C4-O5 -66°; O3-C4-O5-C6 -65°; C4-O5-C6-Cl7 94°	1.22
4	H8-S1-C2-O3 -68°; S1-C2-O3-C4 -67°; C2-O3-C4-O5 -154°; O3-C4-O5-C6 60°; C4-O5-C6-Cl7 66°	2.48
5	H8-S1-C2-O3 -74°; S1-C2-O3-C4 174°; C2-O3-C4-O5 -68°; O3-C4-O5-C6 -61°; C4-O5-C6-Cl7 95°	2.97

## CS(=O)(=O)[C@@H]1C[C@@H](C(F)F)[C@H]2CCCCC[C@@]2(Cl)N1

conformer	shape	energy above the lowest (kcal/mol)
1	C1-S2-C5-C6 45°; C6-C7-C8-F9 46°	0.00
2	C1-S2-C5-C6 -82°; C6-C7-C8-F9 -66°; S2 on C5 axial; C8 on C7 equatorial; C12 on C11 axial; C16 on C17 equatorial; Cl18 on C17 axial	1.61
3	C1-S2-C5-C6 40°; C6-C7-C8-F9 -159°	2.47
4	C1-S2-C5-C6 -93°; C6-C7-C8-F9 -155°; hydrogen bond N19-H···O3 2.28 Å	3.55
5	C1-S2-C5-C6 61°; C6-C7-C8-F9 -62°	6.06